Tautomers, computed (isolated molecules, 298.15 K, ±1.2 to 3 kJ/mol)

tautomer A,tautomer B,ΔH (A to B) (kJ/mol),ΔG (A to B) (kJ/mol),B at equilibrium (%)
COC(=O)C(C)=O,C=C(O)C(=O)OC,15,19,<1
COC(=O)CB(O)O,COC(O)=CB(O)O,81,83,<1
COC(=O)CBr,COC(O)=CBr,96,100,<1
COC(=O)CC(=O)CC#N,COC(O)=CC(O)=CC#N,84,87,<1
COC(=O)CC(=O)CC#N,COC(=O)C=C(O)CC#N,-8,-5,86
COC(=O)CC(=O)CC#N,COC(=O)CC(O)=CC#N,11,14,<1
COC(=O)CC(=O)CC#N,COC(O)=CC(=O)CC#N,27,33,<1
COC(=O)CC(=O)CCl,COC(=O)C=C(O)CCl,-7,-4,82
COC(=O)CC(=O)CCl,COC(O)=CC(O)=CCl,123,124,<1
COC(=O)CC(=O)CCl,COC(=O)CC(O)=CCl,34,36,<1
COC(=O)CC(=O)Cc1ccccc1,COC(O)=CC(=O)Cc1ccccc1,26,29,<1
COC(=O)CC(=O)Cc1ccccc1,COC(=O)C=C(O)Cc1ccccc1,-9,-7,93
COC(=O)CC(=O)Cc1ccccc1,COC(=O)CC(O)=Cc1ccccc1,24,26,<1
COC(=O)CC(=O)Cc1ccccc1,COC(O)=CC(O)=Cc1ccccc1,107,109,<1